# Bonds broken and formed (calculated, gas phase, 298.15 K, bond dissociation enthalpies in kcal/mol, ±0.5 kcal/mol)

CP(C)n1cccc1 + hydrogen chloride, Cl -> CP(C)n1cccc1Cl + hydrogen, [H][H]; broken C-H in CP(C)n1cccc1 118.9, Cl-H in hydrogen chloride, Cl 103.0; formed C-Cl in CP(C)n1cccc1Cl 99.9, H-H in hydrogen, [H][H] 104.1; ΔH 221.9 - 204.0 = 17.9 kcal/mol

NC(=O)n1cccc1 + chloromethane, CCl -> methane, C + NC(=O)n1ccc(Cl)c1; broken H-C in NC(=O)n1cccc1 119.2, C-Cl in chloromethane, CCl 83.6; formed H-C in methane, C 104.7, C-Cl in NC(=O)n1ccc(Cl)c1 100.7; ΔH 202.8 - 205.4 = -2.6 kcal/mol